## Acidities (computed, gas phase, 298.15 K, ±2 kJ/mol)

### C=CCNS(=O)(=O)CNC(C)=O

| ion formed | atom | deprotonation enthalpy (kJ/mol) |
| --- | --- | --- |
| C=CC[N-]S(=O)(=O)CNC(C)=O | N | 1419 |
| C=CCNS(=O)(=O)C[N-]C(C)=O | N | 1428 |
| C=CCNS(=O)(=O)CNC([CH2-])=O | C | 1493 |
| C=CCNS(=O)(=O)[CH-]NC(C)=O | C | 1509 |

### C=CCNS(=O)(=O)CS

| ion formed | atom | deprotonation enthalpy (kJ/mol) |
| --- | --- | --- |
| C=CCNS(=O)(=O)C[S-] | S | 1385 |
| C=CC[N-]S(=O)(=O)CS | N | 1424 |
| C=CCNS(=O)(=O)[CH-]S | C | 1483 |

### C=CCNS(=O)(=O)CS(C)(=O)=O

| ion formed | atom | deprotonation enthalpy (kJ/mol) |
| --- | --- | --- |
| C=CC[N-]S(=O)(=O)CS(C)(=O)=O | N | 1395 |
| C=CCNS(=O)(=O)[CH-]S(C)(=O)=O | C | 1402 |
| C=CCNS(=O)(=O)CS([CH2-])(=O)=O | C | 1474 |

### C=CCNS(=O)(=O)C[N+](=O)[O-]

| ion formed | atom | deprotonation enthalpy (kJ/mol) |
| --- | --- | --- |
| C=CCNS(=O)(=O)[CH-][N+](=O)[O-] | C | 1373 |
| C=CC[N-]S(=O)(=O)C[N+](=O)[O-] | N | 1391 |

### C=CCNS(C)(=O)=O

| ion formed | atom | deprotonation enthalpy (kJ/mol) |
| --- | --- | --- |
| C=CC[N-]S(C)(=O)=O | N | 1442 |
| C=CCNS([CH2-])(=O)=O | C | 1530 |

### C=CCS(=O)(=O)NCC(C)=O

| ion formed | atom | deprotonation enthalpy (kJ/mol) |
| --- | --- | --- |
| C=CCS(=O)(=O)[N-]CC(C)=O | N | 1417 |
| C=CCS(=O)(=O)N[CH-]C(C)=O | C | 1443 |
| C=CCS(=O)(=O)NCC([CH2-])=O | C | 1457 |
| C=C[CH-]S(=O)(=O)NCC(C)=O | C | 1475 |